Acidities (calculated, gas phase, 298.15 K, from a machine-learned potential, ±0.5 kcal/mol):

**CNc1ncco1**

ion formed: atom | deprotonation enthalpy (kcal/mol)
- C[N-]c1ncco1: N | 357.9

**CNc1ncn(C=O)n1**

- C[N-]c1ncn(C=O)n1: N | 354.8

**CNc1ncn[nH]1**

- CNc1ncn[n-]1: N | 345.9

**CNc1ncnc(CC2SCCC2C(=O)C2CCCCCCC2)n1**

- C[N-]c1ncnc(CC2SCCC2C(=O)C2CCCCCCC2)n1: N | 343.4
- CNc1ncnc(CC2SCCC2C(=O)[C-]2CCCCCCC2)n1: C | 351.2
- CNc1ncnc(CC2SCC[C-]2C(=O)C2CCCCCCC2)n1: C | 354.9

**CNc1ncnc(P(C)C[Si](C)(C)C)c1C=O**

- C[N-]c1ncnc(P(C)C[Si](C)(C)C)c1C=O: N | 351.1

**CNc1ncns1**

- C[N-]c1ncns1: N | 346.0

**CNc1ncoc1SC**

- C[N-]c1ncoc1SC: N | 361.9

**CNc1ncon1**

- C[N-]c1ncon1: N | 359.1

**CNc1ncsc1S(=O)(=O)C(OC(F)(F)F)SC**

- CNc1ncsc1S(=O)(=O)[C-](OC(F)(F)F)SC: C | 341.5
- C[N-]c1ncsc1S(=O)(=O)C(OC(F)(F)F)SC: N | 341.5

**CNc1nn(C#N)cc1CN**

- C[N-]c1nn(C#N)cc1CN: N | 350.5

**CNc1nn(C)cc1C**

- C[N-]c1nn(C)cc1C: N | 371.3

**CNc1nn[nH]n1**

- CNc1nn[n-]n1: N | 335.4
- C[N-]c1nn[nH]n1: N | 362.0